**Electron affinities of radicals, computed (gas phase, 298.15 K, ±0.6 kcal/mol)**

radical	anion	electron affinity (kcal/mol)
CCc1ccc2cc(C[NH])oc2c1	CCc1ccc2cc(C[NH-])oc2c1	27.4